Calculated conformers (isolated molecules, atoms numbered as in the SMILES, hydrogens last, from a machine-learned potential, ±0.1 kcal/mol):

C#CC[C@H]([SiH3])OC(C)=O:

conformer	shape	relative energy (kcal/mol)
1	C2-C3-C4-Si5 -61°; C3-C4-O6-C7 80°; C4-O6-C7-C8 180°	0.00
2	C2-C3-C4-Si5 69°; C3-C4-O6-C7 112°; C4-O6-C7-C8 -173°	0.62
3	C2-C3-C4-Si5 -67°; C3-C4-O6-C7 -176°; C4-O6-C7-C8 -179°	0.67
4	C2-C3-C4-Si5 -176°; C3-C4-O6-C7 -148°; C4-O6-C7-C8 178°	1.28
5	C2-C3-C4-Si5 56°; C3-C4-O6-C7 -147°; C4-O6-C7-C8 179°	2.01

C#CCC[C@H](CC)OC(C)=O:

conformer	shape	relative energy (kcal/mol)
1	C2-C3-C4-C5 61°; C3-C4-C5-C6 -180°; C4-C5-C6-C7 69°; C4-C5-O8-C9 -155°; C5-O8-C9-C10 179°	0.00
2	C2-C3-C4-C5 178°; C3-C4-C5-C6 -179°; C4-C5-C6-C7 178°; C4-C5-O8-C9 -106°; C5-O8-C9-C10 -179°	0.10
3	C2-C3-C4-C5 177°; C3-C4-C5-C6 -179°; C4-C5-C6-C7 67°; C4-C5-O8-C9 -154°; C5-O8-C9-C10 -179°	0.34
4	C2-C3-C4-C5 -55°; C3-C4-C5-C6 -61°; C4-C5-C6-C7 180°; C4-C5-O8-C9 -85°; C5-O8-C9-C10 -180°	0.69
5	C2-C3-C4-C5 176°; C3-C4-C5-C6 58°; C4-C5-C6-C7 173°; C4-C5-O8-C9 -83°; C5-O8-C9-C10 -179°	0.71

C#CCC[C@H](OC(C)=O)[C@H]1CO1:

conformer	shape	relative energy (kcal/mol)
1	C2-C3-C4-C5 -60°; C3-C4-C5-O6 -63°; C4-C5-O6-C7 154°; C5-O6-C7-C8 -179°; C4-C5-C10-C11 -142°	0.00
2	C2-C3-C4-C5 -179°; C3-C4-C5-O6 -64°; C4-C5-O6-C7 153°; C5-O6-C7-C8 179°; C4-C5-C10-C11 -144°	0.43
3	C2-C3-C4-C5 178°; C3-C4-C5-O6 -177°; C4-C5-O6-C7 150°; C5-O6-C7-C8 -179°; C4-C5-C10-C11 -149°	0.96
4	C2-C3-C4-C5 -58°; C3-C4-C5-O6 -55°; C4-C5-O6-C7 156°; C5-O6-C7-C8 -178°; C4-C5-C10-C11 -31°	0.98
5	C2-C3-C4-C5 -177°; C3-C4-C5-O6 60°; C4-C5-O6-C7 154°; C5-O6-C7-C8 180°; C4-C5-C10-C11 -137°	1.27

C#CCC[C@H](OC(C)=O)[C@@H]1CO1:

conformer	shape	relative energy (kcal/mol)
1	C2-C3-C4-C5 -59°; C3-C4-C5-O6 -60°; C4-C5-O6-C7 152°; C5-O6-C7-C8 -178°; C4-C5-C10-C11 131°	0.00
2	C2-C3-C4-C5 58°; C3-C4-C5-O6 179°; C4-C5-O6-C7 87°; C5-O6-C7-C8 178°; C4-C5-C10-C11 -96°	0.44
3	C2-C3-C4-C5 -178°; C3-C4-C5-O6 -63°; C4-C5-O6-C7 105°; C5-O6-C7-C8 177°; C4-C5-C10-C11 -94°	0.60
4	C2-C3-C4-C5 -78°; C3-C4-C5-O6 -173°; C4-C5-O6-C7 85°; C5-O6-C7-C8 178°; C4-C5-C10-C11 -97°	0.94
5	C2-C3-C4-C5 178°; C3-C4-C5-O6 -174°; C4-C5-O6-C7 86°; C5-O6-C7-C8 179°; C4-C5-C10-C11 -97°	1.02

C#CCC[C@H](OC(C)=O)S(C)(=O)=O:

conformer	shape	relative energy (kcal/mol)
1	C2-C3-C4-C5 -55°; C3-C4-C5-O6 -59°; C4-C5-O6-C7 143°; C5-O6-C7-C8 -174°; C4-C5-S10-C11 -180°	0.00
2	C2-C3-C4-C5 52°; C3-C4-C5-O6 -168°; C4-C5-O6-C7 162°; C5-O6-C7-C8 173°; C4-C5-S10-C11 -123°	0.63
3	C2-C3-C4-C5 179°; C3-C4-C5-O6 -67°; C4-C5-O6-C7 141°; C5-O6-C7-C8 -176°; C4-C5-S10-C11 177°	1.22
4	C2-C3-C4-C5 177°; C3-C4-C5-O6 -70°; C4-C5-O6-C7 127°; C5-O6-C7-C8 171°; C4-C5-S10-C11 60°	1.50
5	C2-C3-C4-C5 -175°; C3-C4-C5-O6 56°; C4-C5-O6-C7 163°; C5-O6-C7-C8 174°; C4-C5-S10-C11 -136°	1.70

C#CCC[C@H](OC(C)=O)c1ccc(C#N)cc1:

conformer	shape	relative energy (kcal/mol)
1	C2-C3-C4-C5 58°; C3-C4-C5-O6 -180°; C4-C5-O6-C7 162°; C5-O6-C7-C8 -180°; C4-C5-C10-C11 71°	0.00
2	C2-C3-C4-C5 -59°; C3-C4-C5-O6 -61°; C4-C5-O6-C7 161°; C5-O6-C7-C8 179°; C4-C5-C10-C11 -108°	0.01
3	C2-C3-C4-C5 -179°; C3-C4-C5-O6 -63°; C4-C5-O6-C7 160°; C5-O6-C7-C8 178°; C4-C5-C10-C11 63°	0.81
4	C2-C3-C4-C5 179°; C3-C4-C5-O6 -178°; C4-C5-O6-C7 160°; C5-O6-C7-C8 177°; C4-C5-C10-C11 -118°	1.01
5	C2-C3-C4-C5 -179°; C3-C4-C5-O6 60°; C4-C5-O6-C7 84°; C5-O6-C7-C8 180°; C4-C5-C10-C11 -75°	1.43